Reaction energies, computed (isolated molecules, 298.15 K, ±0.5 to 1 kcal/mol):

reaction: type; reaction enthalpy (kcal/mol)
O=C(NCc1ccccc1)OC[N+](=O)[O-] + ClCl (chlorine) → O=C(NC(Cl)c1ccccc1)OC[N+](=O)[O-] + Cl (hydrogen chloride): chlorination of a saturated carbon; -28.4
N#Cc1[nH]ncc1S + ClCl (chlorine) → N#Cc1[nH]nc(Cl)c1S + Cl (hydrogen chloride): chlorination of the aromatic ring; -26.6
CC(=O)Oc1ccc2ccc(S(C)(=O)=O)nc2c1 + ClCl (chlorine) → CC(=O)Oc1cc(Cl)c2ccc(S(C)(=O)=O)nc2c1 + Cl (hydrogen chloride): chlorination of the aromatic ring; -28.0
CSN1CCOC(Cc2ccccc2)C1 + ClCl (chlorine) → CSN1CCOC(Cc2ccccc2Cl)C1 + Cl (hydrogen chloride): chlorination of the aromatic ring; -29.8
COC1(Cc2cccc3ccccc23)CCCCC1 + ClCl (chlorine) → COC1(Cc2cccc3c(Cl)cccc23)CCCCC1 + Cl (hydrogen chloride): chlorination of the aromatic ring; -29.2
CCCOC(=O)c1cccc(C(=O)O)c1 + C (methane) → CCCOC(=O)c1cccc(C)c1 + O=CO (formic acid): exchange of groups with methane; 9.6
O=C(CBr)OCS + C (methane) → CBr (bromomethane) + CC(=O)OCS: exchange of groups with methane; -1.4
CCCOCCc1ccccc1 + C (methane) → CCC (propane) + COCCc1ccccc1: exchange of groups with methane; 6.0